Calculated positions (Å), a relaxed molecule. Atoms in the order of the SMILES, hydrogens last

atom x y z
C1 -1.95 -0.01 -2.40
C2 -0.59 0.37 -1.89
C3 -0.02 -0.17 -0.84
C4 0.52 -0.71 0.22
C5 0.36 -0.15 1.61
C6 1.67 0.36 2.15
F7 1.49 0.84 3.41
F8 2.56 -0.66 2.24
H9 -2.40 -0.78 -1.78
H10 -1.89 -0.39 -3.42
H11 -2.61 0.85 -2.41
H12 -0.04 1.13 -2.44
H13 1.14 -1.59 0.11
H14 0.00 -0.92 2.30
H15 -0.35 0.67 1.60
H16 2.12 1.15 1.54

Bonds of each atom but hydrogen, with their lengths:
C1: C2 1.50, H9 1.09, H10 1.09, H11 1.08
C2: C1 1.50, C3 1.31, H12 1.09
C3: C2 1.31, C4 1.31
C4: C3 1.31, C5 1.51, H13 1.08
C5: C4 1.51, C6 1.51, H14 1.09, H15 1.08
C6: C5 1.51, F7 1.36, F8 1.36, H16 1.09
F7: C6 1.36
F8: C6 1.36

Double bonds: C2=C3, C3=C4

SMILES: CC=C=CCC(F)F